Computed conformers (isolated molecules, atoms numbered as in the SMILES, hydrogens last, ±0.4 kJ/mol)

**C=CCc1ncccc1-c1ccc(N)cc1**

| conformer | shape | ΔE (kJ/mol) |
| --- | --- | --- |
| 1 | C1-C2-C3-C4 129°; C2-C3-C4-N5 72°; C8-C9-C10-C11 53°; C12-C13-N14-H27 156° | 0.00 |
| 2 | C1-C2-C3-C4 0°; C2-C3-C4-N5 80°; C8-C9-C10-C11 50°; C12-C13-N14-H27 156° | 1.74 |
| 3 | C1-C2-C3-C4 115°; C2-C3-C4-N5 94°; C8-C9-C10-C11 -65°; C12-C13-N14-H27 -27° | 2.60 |
| 4 | C1-C2-C3-C4 115°; C2-C3-C4-N5 -103°; C8-C9-C10-C11 -117°; C12-C13-N14-H27 156° | 5.42 |

**C=CCc1ncccc1-c1ccncc1**

| conformer | shape | ΔE (kJ/mol) |
| --- | --- | --- |
| 1 | C1-C2-C3-C4 116°; C2-C3-C4-N5 97°; C8-C9-C10-C11 -62° | 0.00 |
| 2 | C1-C2-C3-C4 122°; C2-C3-C4-N5 85°; C8-C9-C10-C11 88° | 1.03 |
| 3 | C1-C2-C3-C4 5°; C2-C3-C4-N5 -90°; C8-C9-C10-C11 90° | 3.28 |

**C=CCc1ncccc1Br**

| conformer | shape | ΔE (kJ/mol) |
| --- | --- | --- |
| 1 | C1-C2-C3-C4 -121°; C2-C3-C4-N5 -92° | 0.00 |
| 2 | C1-C2-C3-C4 -3°; C2-C3-C4-N5 96° | 1.29 |
| 3 | C1-C2-C3-C4 127°; C2-C3-C4-N5 5° | 3.46 |

**C=CCc1ncccc1C#CC**

| conformer | shape | ΔE (kJ/mol) |
| --- | --- | --- |
| 1 | C1-C2-C3-C4 119°; C2-C3-C4-N5 92° | 0.00 |
| 2 | C1-C2-C3-C4 116°; C2-C3-C4-N5 -99° | 0.99 |
| 3 | C1-C2-C3-C4 -5°; C2-C3-C4-N5 97° | 2.25 |
| 4 | C1-C2-C3-C4 -126°; C2-C3-C4-N5 -10° | 4.59 |
| 5 | C1-C2-C3-C4 -126°; C2-C3-C4-N5 -11° | 4.72 |